## Conformers (calculated, isolated molecules, atoms numbered as in the SMILES, hydrogens last, ±0.1 kcal/mol)

### Br[C@H](Oc1ccccc1)c1ccccc1

conformer	shape	relative energy (kcal/mol)
1	Br1-C2-O3-C4 77°; C2-O3-C4-C5 -4°; Br1-C2-C10-C11 85°	0.00
2	Br1-C2-O3-C4 154°; C2-O3-C4-C5 17°; Br1-C2-C10-C11 -88°	2.49
3	Br1-C2-O3-C4 -69°; C2-O3-C4-C5 0°; Br1-C2-C10-C11 -28°	2.50
4	Br1-C2-O3-C4 -77°; C2-O3-C4-C5 -91°; Br1-C2-C10-C11 -139°	2.80

### Br[C@H](c1ccccc1)c1cccs1

conformer	shape	relative energy (kcal/mol)
1	Br1-C2-C3-C4 -50°; Br1-C2-C9-C10 -85°	0.00
2	Br1-C2-C3-C4 -88°; Br1-C2-C9-C10 18°	0.17

### C#C[C@H](CC#N)c1ccccc1

conformer	shape	relative energy (kcal/mol)
1	C2-C3-C4-C5 173°; C2-C3-C7-C8 -147°	0.00
2	C2-C3-C4-C5 62°; C2-C3-C7-C8 -151°	0.46

### C#C[C@H](N)c1ccccc1

conformer	shape	relative energy (kcal/mol)
1	C2-C3-N4-H13 -63°; C2-C3-C5-C6 -7°	0.00
2	C2-C3-N4-H13 56°; C2-C3-C5-C6 -108°	1.09
3	C2-C3-N4-H13 -174°; C2-C3-C5-C6 -134°	1.24

### C#C[C@H](c1ccccc1)[C@H]1CO1

conformer	shape	relative energy (kcal/mol)
1	C2-C3-C4-C5 159°; C2-C3-C10-C11 104°	0.00
2	C2-C3-C4-C5 -36°; C2-C3-C10-C11 -146°	0.63
3	C2-C3-C4-C5 -53°; C2-C3-C10-C11 -21°	0.67

### C#C[C@H](c1ccccc1)[C@@H]1CO1

conformer	shape	relative energy (kcal/mol)
1	C2-C3-C4-C5 164°; C2-C3-C10-C11 -89°	0.00
2	C2-C3-C4-C5 -35°; C2-C3-C10-C11 25°	0.72
3	C2-C3-C4-C5 -48°; C2-C3-C10-C11 147°	0.77